# Calculated bonds broken and formed (isolated molecules, 298.15 K, bond dissociation enthalpies in kJ/mol, machine-learned potential, ±2 kJ/mol)

NC(Cl)NC(=O)c1ccccc1 + hydrogen ([H][H]) → O=C(NCCl)c1ccccc1 + ammonia (N): ΔH -48.9 kJ/mol
  broken: C-N in NC(Cl)NC(=O)c1ccccc1 359.3, H-H in hydrogen ([H][H]) 435.4
  formed: C-H in O=C(NCCl)c1ccccc1 395.0, N-H in ammonia (N) 448.6